Computed geometry (gas phase, Å, at the energy minimum)

24
C7H14N2O
H 1.401 -1.707 -0.528
C -1.118 1.587 -0.967
H -0.355 -1.401 -2.314
N -1.845 2.134 0.037
H 2.158 -1.581 1.816
H 0.744 0.664 -1.323
C 0.651 -1.602 0.264
H 2.150 0.909 2.084
H -1.444 -2.360 -1.309
H 0.898 2.170 0.577
H -1.260 -0.675 0.518
C 1.300 -0.988 1.497
C -1.099 -1.347 -1.517
N 0.595 1.217 0.740
H -1.938 -0.765 -1.891
H -1.532 2.027 0.985
C -0.493 -0.739 -0.261
O -1.368 1.756 -2.146
H -2.602 2.749 -0.195
H 2.536 0.402 0.434
C 0.019 0.691 -0.499
C 1.742 0.431 1.194
H 0.278 -2.605 0.481
H 0.584 -0.968 2.322

Structure: C[C@H]1CCCN[C@@H]1C(N)=O

24
C8H15N
H 1.272 -0.827 -2.989
H -1.916 2.330 0.437
C 0.433 0.143 0.983
H 1.583 -3.180 -0.994
C -0.548 1.522 2.709
H 1.450 0.138 1.374
C 1.594 -2.124 -1.214
H -1.623 0.314 -1.448
H -0.621 1.760 -1.504
N -0.243 1.389 1.303
C -1.431 1.355 0.461
H 0.375 1.541 3.287
C -0.892 0.901 -0.894
C 0.847 -1.650 -2.433
H -2.159 0.621 0.849
H -1.171 0.690 3.076
H 1.250 0.548 -0.962
C 0.366 0.062 -0.545
H -1.082 2.455 2.886
H 2.516 -1.617 -0.965
H 0.337 -2.388 -3.032
H -0.550 -1.916 -0.748
H -0.105 -0.718 1.423
C 0.318 -1.348 -1.061

Structure: CN1CC[C@H](C2CC2)C1

35
C14H20S
C 3.249 0.170 -0.815
C 0.808 -0.362 -0.395
C -0.196 -2.150 -2.216
H 4.268 -0.168 -0.622
H 2.445 -0.921 0.859
H -1.096 1.729 -0.913
H 1.369 2.125 -1.506
H 3.116 0.189 -1.899
H -0.871 2.503 0.651
C -3.541 -1.093 0.518
S 0.294 -0.418 -2.147
H 0.888 0.945 1.254
H -0.502 -2.358 -3.239
C 2.256 -0.820 -0.216
H -2.695 -0.681 3.769
H 0.135 -1.049 0.123
H -1.165 0.962 2.754
H 3.279 1.578 0.811
H -4.221 -2.007 2.339
H -2.660 -0.021 -1.125
H -1.033 -2.334 -1.545
H 3.721 2.276 -0.737
H 2.391 -1.809 -0.656
C 1.595 2.030 -0.439
C -1.827 0.383 2.123
C -2.673 -0.165 -0.053
C -2.690 -0.543 2.697
C -1.804 0.582 0.741
C -0.825 1.545 0.127
C 0.620 1.041 0.193
C -3.549 -1.287 1.894
H -4.210 -1.661 -0.113
H 1.448 3.017 0.003
H 0.636 -2.803 -1.960
C 3.039 1.573 -0.256

Structure: CS[C@H]1CCCC[C@H]1Cc1ccccc1